Bonds broken and formed (computed, isolated molecules, 298.15 K, bond dissociation enthalpies in kJ/mol, ±2 kJ/mol):

Oc1ccc2cccc(S)c2c1 + N (ammonia) -> NO (hydroxylamine) + Sc1cccc2ccccc12 (1-mercaptonaphthalene)
Broken: O-C in Oc1ccc2cccc(S)c2c1 469, N-H in N (ammonia) 449
Formed: O-N in NO (hydroxylamine) 266, C-H in Sc1cccc2ccccc12 (1-mercaptonaphthalene) 471
ΔH = 918 - 737 = 181 kJ/mol